Enthalpies of isomers of C14H14O2, calculated (isolated molecules, 298.15 K, ±0.3 kcal/mol)

isomer,relative enthalpy (kcal/mol)
C=C/C=C(/Cc1ccccc1)C(=O)C(C)=O,1.0
C=C/C=C(\Cc1ccccc1)C(=O)C(C)=O,0.0